Computed bond strengths of NC(CO)CCO (isolated molecules, 298.15 K, machine-learned potential, ±1.8 kJ/mol)

bond: radicals formed | bond dissociation enthalpy (kJ/mol)
- C-C: N[CH]CCO + [CH2]O | 344.6
- C-C: N[CH]CO + [CH2]CO | 358.1
- C-C: [CH2]C(N)CO + [CH2]O | 367.2
- C-N: amino radical ([NH2]) + OC[CH]CCO | 367.3
- C-H: N[C](CO)CCO + hydrogen atom ([H]) | 379.2
- C-H: NC([CH]O)CCO + hydrogen atom ([H]) | 397.7
- C-O: [CH2]C(N)CCO + hydroxyl radical ([OH]) | 399.0
- C-O: [CH2]CC(N)CO + hydroxyl radical ([OH]) | 402.2
- C-H: NC(CO)C[CH]O + hydrogen atom ([H]) | 403.7
- C-H: NC([CH]CO)CO + hydrogen atom ([H]) | 415.7
- N-H: [NH]C(CO)CCO + hydrogen atom ([H]) | 427.9
- O-H: NC(C[O])CCO + hydrogen atom ([H]) | 443.5
- O-H: NC(CO)CC[O] + hydrogen atom ([H]) | 448.0